Distorted molecules: calculated positions (Å), relaxed positions (Å), forces (meV/Å, ±9) and work on the way back, half of force times distance (meV); atoms in the order of the SMILES, hydrogens last

## O=C(O)CC(=O)CC1CC1

atom x y z x0 y0 z0 Fx Fy Fz work
O1 -3.142 -2.805 0.238 -3.300 -2.969 0.326 -1000 -7257 4017 851
C2 -2.620 -1.815 0.070 -2.844 -1.913 -0.010 -5613 4098 -7122 713
O3 -3.432 -1.102 -0.929 -3.484 -1.092 -0.842 2023 129 1898 31
C4 -1.389 -1.266 0.367 -1.509 -1.428 0.544 -4967 -14559 15839 2879
C5 -0.712 -0.417 -0.170 -0.746 -0.383 -0.239 1868 8803 -6181 331
O6 -1.412 0.291 -0.838 -1.302 0.380 -1.007 282 4747 -3622 533
C7 0.594 -0.356 0.021 0.741 -0.333 -0.002 9123 5223 872 721
C8 1.451 0.967 -0.638 1.401 0.893 -0.559 -2809 -8806 8165 719
C9 1.508 1.825 0.418 1.480 2.124 0.295 -11252 15270 3008 2255
C10 2.626 1.352 0.142 2.722 1.324 0.008 15149 -6314 -5108 1158
H11 -2.768 -0.421 -1.023 -2.895 -0.337 -1.044 -569 1731 -1287 122
H12 -0.823 -2.189 0.738 -0.888 -2.299 0.739 -136 624 -827 -30
H13 -1.595 -1.107 1.703 -1.721 -0.983 1.522 677 403 -3368 287
H14 1.232 -1.070 -0.279 1.156 -1.247 -0.441 1145 -3607 -1527 399
H15 0.942 -0.299 1.072 0.920 -0.418 1.074 -902 -42 -129 12
H16 1.232 1.117 -1.524 1.246 1.055 -1.615 -1571 1893 -8044 296
H17 1.392 3.048 -0.355 1.368 3.083 -0.185 111 -2295 2866 202
H18 0.924 2.036 1.406 1.068 2.066 1.293 1138 -1020 -2092 185
H19 3.287 0.713 0.738 3.137 0.736 0.812 -1057 -468 297 85
H20 3.426 1.526 -0.754 3.450 1.745 -0.668 -1639 1450 2344 240

Sum of the work: 11988 meV. Energy above the relaxed shape: 11801 meV

## CC(C)(C)N1C=CC=CC1

atom x y z x0 y0 z0 Fx Fy Fz work
C1 1.177 -0.482 -1.944 1.203 -0.427 -1.878 2615 1950 4637 241
C2 -0.107 -0.220 -1.182 -0.102 -0.203 -1.116 799 103 918 33
C3 -0.817 0.904 -1.880 -0.849 0.929 -1.817 -2471 -109 10992 384
C4 -0.932 -1.504 -1.168 -0.956 -1.473 -1.150 -4043 2934 -454 90
N5 0.275 0.340 0.252 0.204 0.192 0.275 -1511 -3054 -58 279
C6 1.013 -0.634 0.985 1.024 -0.645 1.011 -873 4154 5470 43
C7 1.293 -0.391 2.470 1.254 -0.459 2.331 -2519 -2037 -10206 828
C8 0.624 0.597 3.021 0.666 0.699 2.968 -2641 5142 3063 126
C9 -0.423 1.316 2.515 -0.318 1.358 2.338 1103 -3637 -4361 367
C10 -0.941 0.796 1.050 -0.871 0.797 1.056 2289 -3141 4222 91
H11 1.099 -0.631 -2.927 0.975 -0.649 -2.920 -820 -863 -3787 45
H12 1.860 -1.217 -1.498 1.782 -1.262 -1.489 -639 -372 -178 32
H13 1.829 0.423 -1.822 1.820 0.470 -1.837 -639 -323 -269 -3
H14 -1.873 0.908 -1.449 -1.869 1.041 -1.453 1170 379 -763 29
H15 -0.851 0.714 -2.759 -0.907 0.708 -2.882 -484 -1863 -10868 688
H16 -0.336 1.774 -1.623 -0.322 1.874 -1.689 976 2193 190 110
H17 -1.314 -1.745 -2.188 -1.198 -1.740 -2.179 825 10 477 50
H18 -1.962 -1.287 -0.639 -1.892 -1.329 -0.611 2019 -568 -487 76
H19 -0.438 -2.283 -0.727 -0.426 -2.310 -0.695 1068 -2072 1012 51
H20 1.460 -1.441 0.546 1.538 -1.423 0.469 1137 -1649 -1412 84
H21 1.934 -1.088 2.699 1.946 -1.102 2.849 3270 -3059 2663 241
H22 0.952 0.992 3.947 1.054 1.050 3.915 494 146 1088 12
H23 -0.798 2.233 2.779 -0.765 2.250 2.753 -674 1758 1314 -13
H24 -1.295 1.570 0.553 -1.327 1.593 0.476 -1917 3420 -2144 153
H25 -1.791 0.052 1.320 -1.660 0.056 1.280 1468 556 -1057 118

Sum of the work: 4155 meV. Energy above the relaxed shape: 4157 meV

## C=CCC[C@@H](C)OC(=O)CC(=C)C

atom x y z x0 y0 z0 Fx Fy Fz work
C1 5.033 1.083 0.901 5.080 1.082 0.862 4452 1527 92 102
C2 3.882 1.235 0.359 3.877 1.345 0.354 -1316 5551 -2298 314
C3 2.744 0.431 0.379 2.705 0.418 0.422 -3895 -2466 2519 146
C4 1.460 1.079 1.175 1.536 1.032 1.190 2331 -4244 670 193
C5 0.252 0.063 1.194 0.329 0.121 1.268 2389 2699 2480 262
C6 -0.845 0.685 2.031 -0.799 0.701 2.092 1417 -105 283 40
O7 -0.069 -0.050 -0.126 -0.129 -0.061 -0.096 -2248 -2398 -2032 50
C8 -0.856 -1.163 -0.373 -0.818 -1.184 -0.345 433 -2791 3203 82
O9 -1.061 -2.065 0.514 -1.033 -2.044 0.473 578 3602 -3394 115
C10 -1.346 -1.213 -1.790 -1.322 -1.210 -1.768 1363 1309 360 22
C11 -2.746 -0.786 -1.836 -2.768 -0.770 -1.810 -2210 1833 -239 36
C12 -3.181 0.413 -2.291 -3.104 0.419 -2.312 7720 176 -794 306
C13 -3.759 -1.695 -1.275 -3.772 -1.733 -1.254 70 -78 3142 34
H14 5.217 0.152 1.347 5.284 0.142 1.359 780 -1055 812 36
H15 5.913 1.862 0.743 5.890 1.794 0.792 -2095 -1834 632 102
H16 3.672 2.279 -0.103 3.707 2.298 -0.137 468 -1647 448 -15
H17 2.294 0.255 -0.563 2.369 0.175 -0.588 108 -378 -1303 35
H18 2.950 -0.554 0.881 3.008 -0.518 0.898 -207 678 -534 2
H19 1.228 1.956 0.720 1.237 1.975 0.725 -1003 2570 -1356 17
H20 1.844 1.272 2.164 1.852 1.263 2.210 -266 119 518 10
H21 0.556 -0.864 1.685 0.612 -0.859 1.651 38 -122 -556 10
H22 -0.369 0.866 3.007 -0.470 0.847 3.121 -771 -370 -27 41
H23 -1.120 1.633 1.656 -1.104 1.665 1.685 -211 1159 -616 8
H24 -1.711 0.081 2.017 -1.654 0.030 2.096 -884 -796 592 18
H25 -1.255 -2.221 -2.141 -1.235 -2.236 -2.124 239 -488 -292 4
H26 -0.702 -0.485 -2.323 -0.711 -0.555 -2.383 -403 -680 -115 29
H27 -4.124 0.692 -2.390 -4.136 0.740 -2.339 -4004 1092 -125 47
H28 -2.313 1.181 -2.688 -2.357 1.095 -2.705 -2453 -1886 910 127
H29 -3.805 -2.581 -1.798 -3.750 -2.670 -1.814 268 -2263 -1166 117
H30 -4.770 -1.328 -1.346 -4.778 -1.320 -1.306 -162 576 281 9
H31 -3.510 -2.001 -0.163 -3.541 -1.982 -0.219 -524 708 -2090 73

Sum of the work: 2375 meV. Energy above the relaxed shape: 2430 meV

## Cc1ccc([C@@H](C=O)/C=C\O)cc1

atom x y z x0 y0 z0 Fx Fy Fz work
C1 0.457 -3.145 -2.882 0.508 -3.003 -2.893 2752 -800 4737 -13
C2 0.466 -2.035 -1.780 0.379 -1.971 -1.808 -9820 -1335 -21108 680
C3 0.930 -2.056 -0.747 1.081 -2.095 -0.611 13304 -4474 21777 2573
C4 1.062 -1.091 0.267 0.983 -1.125 0.381 -3531 1457 2464 255
C5 0.102 0.016 0.328 0.171 -0.007 0.206 1287 -5598 -6541 508
C6 0.118 1.019 1.322 0.093 1.056 1.268 -2727 -250 480 17
C7 0.785 2.122 0.740 0.775 2.332 0.817 3193 10584 150 1101
O8 1.334 3.096 1.509 1.286 3.110 1.594 -2158 -4785 -2620 -93
C9 -1.306 1.348 1.697 -1.325 1.438 1.636 -3130 -3447 -6636 77
C10 -1.618 2.269 2.469 -1.628 2.251 2.657 -2619 4645 9360 851
O11 -0.694 2.764 3.399 -0.762 2.885 3.472 2212 1061 -2616 -107
C12 -0.677 0.087 -0.987 -0.537 0.118 -0.989 2424 -1184 422 151
C13 -0.402 -1.036 -2.093 -0.431 -0.849 -1.981 -1362 6857 5987 996
H14 1.120 -2.854 -3.614 1.336 -2.761 -3.561 2683 189 -1199 267
H15 -0.350 -2.890 -3.427 -0.397 -3.054 -3.494 -3796 -1031 -1263 216
H16 0.763 -4.164 -2.359 0.699 -3.989 -2.475 -1335 1883 -1721 307
H17 1.571 -3.113 -0.419 1.709 -2.961 -0.449 -1569 2840 -934 122
H18 1.405 -1.384 1.286 1.537 -1.243 1.302 532 159 -1156 37
H19 0.556 0.841 2.262 0.623 0.723 2.164 1129 -907 1013 42
H20 0.753 2.663 -0.385 0.747 2.551 -0.263 -236 -2734 2485 305
H21 -2.393 1.105 1.146 -2.138 1.009 1.070 3558 -393 566 451
H22 -2.719 2.425 2.989 -2.656 2.444 2.928 2716 -177 -2079 147
H23 0.238 2.908 2.867 0.123 2.900 3.076 -2655 -291 1666 328
H24 -1.237 1.086 -1.101 -1.183 0.974 -1.147 388 -2060 -463 136
H25 -0.983 -0.781 -2.883 -0.992 -0.734 -2.900 -1237 -210 -2773 24

Sum of the work: 9379 meV. Energy above the relaxed shape: 9370 meV

## CC(=O)[C@@H]1CN1C(=O)O

atom x y z x0 y0 z0 Fx Fy Fz work
C1 -1.912 0.408 -1.061 -1.935 0.415 -1.065 -1944 217 675 22
C2 -1.492 -0.718 -0.203 -1.499 -0.740 -0.209 588 -324 -108 2
O3 -2.149 -1.711 -0.052 -2.161 -1.743 -0.062 -704 -852 205 17
C4 -0.170 -0.644 0.480 -0.178 -0.632 0.491 598 677 537 5
C5 0.105 0.529 1.415 0.114 0.514 1.415 1470 -1201 -481 16
N6 0.739 0.423 0.071 0.713 0.454 0.106 -1838 534 1483 58
C7 2.085 0.201 0.007 2.078 0.214 0.007 -16 256 -80 2
O8 2.903 0.719 0.715 2.924 0.706 0.704 462 -190 -20 6
O9 2.316 -0.595 -1.041 2.332 -0.607 -1.027 1317 -415 -183 12
H10 -1.815 1.335 -0.516 -1.811 1.364 -0.544 86 381 -12 6
H11 -2.973 0.270 -1.363 -2.970 0.272 -1.357 791 28 252 2
H12 -1.305 0.454 -1.914 -1.297 0.459 -1.947 949 156 -1197 24
H13 0.289 -1.589 0.765 0.266 -1.586 0.747 -295 99 -108 5
H14 -0.623 1.302 1.537 -0.623 1.291 1.549 -181 272 -37 -2
H15 0.775 0.307 2.281 0.755 0.311 2.261 -714 324 -877 17
H16 3.285 -0.705 -1.088 3.292 -0.690 -1.071 -568 34 -49 -2

Sum of the work: 187 meV. Energy above the relaxed shape: 187 meV